# Reaction energies, computed (gas phase, 298.15 K, ±0.8 kcal/mol)

{"reaction": "CC(=O)OCC(=O)Oc1ccccc1 + O -> CC(=O)O + O=C(CO)Oc1ccccc1", "type": "hydrolysis of the C(=O)-O bond", "reaction_enthalpy_kcal_per_mol": 1.7, "gibbs_energy_of_reaction_kcal_per_mol": -0.4}
{"reaction": "CC(=O)OCC(=O)Oc1ccccc1 + C -> CCOC(C)=O + O=COc1ccccc1", "type": "exchange of groups with methane", "reaction_enthalpy_kcal_per_mol": 6.7, "gibbs_energy_of_reaction_kcal_per_mol": 3.7}
{"reaction": "CC(C)(C)CC(=O)Oc1ccccc1 + C -> CC(=O)Oc1ccccc1 + CC(C)(C)C", "type": "exchange of groups with methane", "reaction_enthalpy_kcal_per_mol": 1.8, "gibbs_energy_of_reaction_kcal_per_mol": -0.1}
{"reaction": "CC(C)(C)CC(=O)Oc1ccccc1 + O -> CC(C)(C)CC(=O)O + Oc1ccccc1", "type": "hydrolysis of the C(=O)-O bond", "reaction_enthalpy_kcal_per_mol": -1.7, "gibbs_energy_of_reaction_kcal_per_mol": -3.4}